Electron affinities of radicals (calculated, isolated molecules, 298.15 K, ±0.02 eV)

{"radical": "CC(C)C1=CC[CH]S1(=O)=O", "anion": "CC(C)C1=CC[CH-]S1(=O)=O", "electron_affinity_ev": 1.794}
{"radical": "CN(C)C1=CC[CH]S1(=O)=O", "anion": "CN(C)C1=CC[CH-]S1(=O)=O", "electron_affinity_ev": 1.797}
{"radical": "COC(=O)C1=CC[CH]S1(=O)=O", "anion": "COC(=O)C1=CC[CH-]S1(=O)=O", "electron_affinity_ev": 1.951}